**Bond strengths (calculated, gas phase, 298.15 K, some bonds left out, ±0.5 kcal/mol)**

**CC(=O)NC(C)C**

| bond | radicals formed | bond dissociation enthalpy (kcal/mol) |
| --- | --- | --- |
| N-H | CC(=O)[N]C(C)C + [H] | 107.5 |
| C-H | [CH2]C(C)NC(C)=O + [H] | 102.1 |
| C-H | [CH2]C(=O)NC(C)C + [H] | 98.4 |
| C-N | C[C]=O + CC(C)[NH] | 96.8 |
| C-N | CC([NH])=O + C[CH]C | 95.6 |
| C-H | C[C](C)NC(C)=O + [H] | 94.8 |
| C-C | [CH3] + CC(C)N[C]=O | 87.9 |
| C-C | C[CH]NC(C)=O + [CH3] | 83.9 |

**CC(=O)NC(C)CCO**

| bond | radicals formed | bond dissociation enthalpy (kcal/mol) |
| --- | --- | --- |
| N-H | CC(=O)[N]C(C)CCO + [H] | 108.4 |
| C-H | [CH2]C(CCO)NC(C)=O + [H] | 102.1 |
| C-H | [CH2]C(=O)NC(C)CCO + [H] | 101.1 |
| C-H | CC(=O)NC(C)[CH]CO + [H] | 100.9 |
| C-N | CC([NH])=O + C[CH]CCO | 100.3 |
| C-N | C[C]=O + CC([NH])CCO | 99.1 |
| C-O | [CH2]CC(C)NC(C)=O + [OH] | 98.6 |
| C-H | C[C](CCO)NC(C)=O + [H] | 97.8 |
| C-H | CC(=O)NC(C)C[CH]O + [H] | 95.8 |
| C-C | [CH2]C(C)NC(C)=O + [CH2]O | 91.6 |
| C-C | [CH3] + CC(CCO)N[C]=O | 89.8 |
| C-C | C[CH]NC(C)=O + [CH2]CO | 88.2 |
| C-C | CC(=O)N[CH]CCO + [CH3] | 86.0 |

**CC(=O)NC(C)CF**

| bond | radicals formed | bond dissociation enthalpy (kcal/mol) |
| --- | --- | --- |
| C-F | [CH2]C(C)NC(C)=O + [F] | 113.7 |
| N-H | CC(=O)[N]C(C)CF + [H] | 108.5 |
| C-H | [CH2]C(CF)NC(C)=O + [H] | 102.6 |
| C-H | CC(=O)NC(C)[CH]F + [H] | 101.1 |
| C-H | [CH2]C(=O)NC(C)CF + [H] | 98.5 |
| C-N | C[C]=O + CC([NH])CF | 97.0 |
| C-N | CC([NH])=O + C[CH]CF | 96.5 |
| C-H | C[C](CF)NC(C)=O + [H] | 95.0 |
| C-C | [CH3] + CC(CF)N[C]=O | 88.7 |
| C-C | C[CH]NC(C)=O + [CH2]F | 86.2 |
| C-C | CC(=O)N[CH]CF + [CH3] | 84.2 |

**CC(=O)NCC(C)C#N**

| bond | radicals formed | bond dissociation enthalpy (kcal/mol) |
| --- | --- | --- |
| C-C | C[CH]CNC(C)=O + [C]#N | 121.1 |
| N-H | CC(=O)[N]CC(C)C#N + [H] | 109.4 |
| C-H | [CH2]C(C#N)CNC(C)=O + [H] | 102.9 |
| C-N | CC([NH])=O + [CH2]C(C)C#N | 98.5 |
| C-H | [CH2]C(=O)NCC(C)C#N + [H] | 98.5 |
| C-N | C[C]=O + CC(C#N)C[NH] | 97.4 |
| C-H | CC(=O)N[CH]C(C)C#N + [H] | 95.3 |
| C-H | C[C](C#N)CNC(C)=O + [H] | 91.9 |
| C-C | [CH3] + CC(C#N)CN[C]=O | 89.8 |
| C-C | CC(=O)NC[CH]C#N + [CH3] | 84.9 |
| C-C | [CH2]NC(C)=O + C[CH]C#N | 76.6 |